**Deprotonation enthalpy by substituent, computed (isolated molecules, 298.15 K, machine-learned potential, ±0.6 kcal/mol)**

substituent: molecule | product | deprotonation enthalpy (kcal/mol)
- carboxy: CC(=O)Nc1cccc(NCC(=O)O)c1 | CC(=O)Nc1cccc([N-]CC(=O)O)c1 | 341.9
- methylsulfonyl: CC(=O)Nc1cccc(NCS(C)(=O)=O)c1 | CC(=O)Nc1cccc([N-]CS(C)(=O)=O)c1 | 343.3
- nitro: CC(=O)Nc1cccc(NC[N+](=O)[O-])c1 | CC(=O)Nc1cccc([N-]C[N+](=O)[O-])c1 | 344.2
- cyano: CC(=O)Nc1cccc(NCC#N)c1 | CC(=O)Nc1cccc([N-]CC#N)c1 | 345.5
- trifluoromethyl: CC(=O)Nc1cccc(NCC(F)(F)F)c1 | CC(=O)Nc1cccc([N-]CC(F)(F)F)c1 | 347.5
- carbamoyl: CC(=O)Nc1cccc(NCC(N)=O)c1 | CC(=O)Nc1cccc([N-]CC(N)=O)c1 | 349.6
- formyl: CC(=O)Nc1cccc(NCC=O)c1 | CC(=O)Nc1cccc([N-]CC=O)c1 | 351.2
- acetamido: CC(=O)NCNc1cccc(NC(C)=O)c1 | CC(=O)NC[N-]c1cccc(NC(C)=O)c1 | 351.6
- fluoro: CC(=O)Nc1cccc(NCF)c1 | CC(=O)Nc1cccc([N-]CF)c1 | 352.1
- acetoxy: CC(=O)Nc1cccc(NCOC(C)=O)c1 | CC(=O)Nc1cccc([N-]COC(C)=O)c1 | 352.5
- methylthio: CSCNc1cccc(NC(C)=O)c1 | CSC[N-]c1cccc(NC(C)=O)c1 | 353.0
- mercapto: CC(=O)Nc1cccc(NCS)c1 | CC(=O)Nc1cccc([N-]CS)c1 | 353.3
- ethynyl: C#CCNc1cccc(NC(C)=O)c1 | C#CC[N-]c1cccc(NC(C)=O)c1 | 353.4
- hydroxy: CC(=O)Nc1cccc(NCO)c1 | CC(=O)Nc1cccc([N-]CO)c1 | 354.3
- tert-butyl: CC(=O)Nc1cccc(NCC(C)(C)C)c1 | CC(=O)Nc1cccc([N-]CC(C)(C)C)c1 | 354.4
- acetyl: CC(=O)CNc1cccc(NC(C)=O)c1 | CC(=O)C[N-]c1cccc(NC(C)=O)c1 | 354.7
- dimethylamino: CC(=O)Nc1cccc(NCN(C)C)c1 | CC(=O)Nc1cccc([N-]CN(C)C)c1 | 354.9
- methoxycarbonyl: COC(=O)CNc1cccc(NC(C)=O)c1 | COC(=O)C[N-]c1cccc(NC(C)=O)c1 | 355.5
- amino: CC(=O)Nc1cccc(NCN)c1 | CC(=O)Nc1cccc([N-]CN)c1 | 355.5
- vinyl: C=CCNc1cccc(NC(C)=O)c1 | C=CC[N-]c1cccc(NC(C)=O)c1 | 355.8
- isopropyl: CC(=O)Nc1cccc(NCC(C)C)c1 | CC(=O)Nc1cccc([N-]CC(C)C)c1 | 356.3
- methoxy: COCNc1cccc(NC(C)=O)c1 | COC[N-]c1cccc(NC(C)=O)c1 | 356.5
- aminomethyl: CC(=O)Nc1cccc(NCCN)c1 | CC(=O)Nc1cccc([N-]CCN)c1 | 357.0
- cyclopropyl: CC(=O)Nc1cccc(NCC2CC2)c1 | CC(=O)Nc1cccc([N-]CC2CC2)c1 | 357.5
- methyl: CCNc1cccc(NC(C)=O)c1 | CC[N-]c1cccc(NC(C)=O)c1 | 357.6
- phenyl: CC(=O)Nc1cccc(NCc2ccccc2)c1 | CC(=O)Nc1cccc([N-]Cc2ccccc2)c1 | 357.7
- H: CNc1cccc(NC(C)=O)c1 | C[N-]c1cccc(NC(C)=O)c1 | 358.5
- ethyl: CCCNc1cccc(NC(C)=O)c1 | CCC[N-]c1cccc(NC(C)=O)c1 | 360.0